# Calculated acidities (gas phase, 298.15 K, ±1.9 kJ/mol)

## CS(=O)CC(=O)F

| ion formed | atom | deprotonation enthalpy (kJ/mol) |
| --- | --- | --- |
| CS(=O)[CH-]C(=O)F | C | 1409.1 |

## COC(C)(C)CC(N)=O

| ion formed | atom | deprotonation enthalpy (kJ/mol) |
| --- | --- | --- |
| COC(C)(C)CC([NH-])=O | N | 1502.7 |
| COC(C)(C)[CH-]C(N)=O | C | 1544.3 |